**Calculated bonds broken and formed (isolated molecules, 298.15 K, bond dissociation enthalpies in kJ/mol, ±3 kJ/mol)**

C=Cc1cncc(OC2(C)c3occ(CC(C)=O)c3CC2C)c1 + chloromethane, CCl -> methane, C + C=Cc1cncc(OC2(C)c3occ(CC(=O)CCl)c3CC2C)c1
Broken: H-C in C=Cc1cncc(OC2(C)c3occ(CC(C)=O)c3CC2C)c1 403.2, C-Cl in chloromethane, CCl 349.7
Formed: H-C in methane, C 438.0, C-Cl in C=Cc1cncc(OC2(C)c3occ(CC(=O)CCl)c3CC2C)c1 317.2
ΔH = 752.9 - 755.2 = -2.3 kJ/mol